## Calculated electron affinities of radicals (gas phase, 298.15 K, ±0.5 kcal/mol)

radical: anion; electron affinity (kcal/mol)
- C#CN1CCC(C[NH])CC1: C#CN1CCC(C[NH-])CC1; 22.5
- C#CN1CCC([NH])CC1: C#CN1CCC([NH-])CC1; 25.9
- [C]#CN1CCC(CN)CC1: [C-]#CN1CCC(CN)CC1; 45.6
- [C]#CN1CCC(Cc2ccccc2)CC1: [C-]#CN1CCC(Cc2ccccc2)CC1; 45.9
- [C]#CN1CCC(N)CC1: [C-]#CN1CCC(N)CC1; 46.5